**Computed bond lengths and angles (isolated molecules, atoms numbered as in the SMILES, hydrogens last)**

C[S@](=O)CC[C@@H](Br)[C@@H]1CO1

bond,length (Å)
C1-S2,1.794
S2=O3,1.483
S2-C4,1.808
C4-C5,1.520
C5-C6,1.517
C6-Br7,1.961
C6-C8,1.498
C8-C9,1.457
C9-O10,1.434
O10-C8,1.427
C1-H11,1.088
C1-H12,1.089
C1-H13,1.087
C4-H14,1.091
C4-H15,1.091
C5-H16,1.091
C5-H17,1.094
C6-H18,1.088
C8-H19,1.085
C9-H20,1.083
C9-H21,1.081

angle,value (degrees)
C1-S2-O3,107.2
C1-S2-C4,95.8
O3-S2-C4,106.1
S2-C4-C5,110.3
C4-C5-C6,114.8
C5-C6-Br7,110.9
C5-C6-C8,111.9
Br7-C6-C8,107.2
C6-C8-C9,120.9
C6-C8-O10,113.9
C9-C8-O10,59.6
C8-C9-O10,59.1
C9-O10-C8,61.2

C=CC(=C)Cc1ccccc1

bond,length (Å)
C1=C2,1.338
C2-C3,1.464
C3=C4,1.340
C3-C5,1.511
C5-C6,1.501
C6:C7,1.394
C7:C8,1.390
C8:C9,1.391
C9:C10,1.391
C10:C11,1.390
C11:C6,1.394
C1-H12,1.081
C1-H13,1.080
C2-H14,1.084
C4-H15,1.080
C4-H16,1.082
C5-H17,1.093
C5-H18,1.093
C7-H19,1.083
C8-H20,1.081
C9-H21,1.081
C10-H22,1.081
C11-H23,1.083

angle,value (degrees)
C1-C2-C3,125.5
C2-C3-C4,119.6
C2-C3-C5,117.4
C4-C3-C5,123.0
C3-C5-C6,114.7
C5-C6-C7,120.7
C5-C6-C11,120.7
C7-C6-C11,118.7
C6-C7-C8,120.8
C7-C8-C9,120.1
C8-C9-C10,119.6
C9-C10-C11,120.1
C10-C11-C6,120.8

CS(=O)(=O)/C=C/OCCF

bond,length (Å)
C1-S2,1.767
S2=O3,1.434
S2=O4,1.433
S2-C5,1.741
C5=C6,1.340
C6-O7,1.336
O7-C8,1.422
C8-C9,1.500
C9-F10,1.381
C1-H11,1.088
C1-H12,1.086
C1-H13,1.086
C5-H14,1.078
C6-H15,1.081
C8-H16,1.092
C8-H17,1.093
C9-H18,1.089
C9-H19,1.089

angle,value (degrees)
C1-S2-O3,107.6
C1-S2-O4,107.3
C1-S2-C5,104.0
O3-S2-O4,120.5
O3-S2-C5,108.5
O4-S2-C5,107.7
S2-C5-C6,118.3
C5-C6-O7,127.1
C6-O7-C8,116.5
O7-C8-C9,108.0
C8-C9-F10,110.0

Clc1ccc(CCc2ccncc2)cc1

bond,length (Å)
Cl1-C2,1.732
C2:C3,1.387
C3:C4,1.390
C4:C5,1.394
C5-C6,1.503
C6-C7,1.540
C7-C8,1.501
C8:C9,1.391
C9:C10,1.390
C10:N11,1.335
N11:C12,1.336
C12:C13,1.389
C5:C14,1.395
C14:C15,1.389
C15:C2,1.388
C13:C8,1.393
C3-H16,1.080
C4-H17,1.082
C6-H18,1.091
C6-H19,1.091
C7-H20,1.091
C7-H21,1.091
C9-H22,1.082
C10-H23,1.082
C12-H24,1.083
C13-H25,1.082
C14-H26,1.083
C15-H27,1.080

angle,value (degrees)
Cl1-C2-C3,119.5
Cl1-C2-C15,119.4
C3-C2-C15,121.0
C2-C3-C4,119.1
C3-C4-C5,121.2
C4-C5-C6,121.1
C4-C5-C14,118.4
C6-C5-C14,120.5
C5-C6-C7,112.3
C6-C7-C8,111.8
C7-C8-C9,121.9
C7-C8-C13,121.0
C9-C8-C13,117.0
C8-C9-C10,119.3

CC#C/C(CNC(C)=O)=N/O

bond,length (Å)
C1-C2,1.457
C2#C3,1.208
C3-C4,1.425
C4-C5,1.514
C5-N6,1.444
N6-C7,1.362
C7-C8,1.509
C7=O9,1.218
C4=N10,1.287
N10-O11,1.407
C1-H12,1.088
C1-H13,1.088
C1-H14,1.088
C5-H15,1.085
C5-H16,1.089
N6-H17,1.004
C8-H18,1.088
C8-H19,1.086
C8-H20,1.089
O11-H21,0.960

angle,value (degrees)
C1-C2-C3,179.4
C2-C3-C4,174.8
C3-C4-C5,119.5
C3-C4-N10,117.3
C5-C4-N10,123.3
C4-C5-N6,112.2
C5-N6-C7,121.4
N6-C7-C8,115.2
N6-C7-O9,122.8
C8-C7-O9,122.1
C4-N10-O11,110.1

NC(=O)[C@H]1C(=O)OC[C@@H]1CO

bond,length (Å)
N1-C2,1.339
C2=O3,1.224
C2-C4,1.521
C4-C5,1.523
C5=O6,1.202
C5-O7,1.340
O7-C8,1.441
C8-C9,1.524
C9-C10,1.522
C10-O11,1.401
C9-C4,1.529
N1-H12,1.009
N1-H13,1.004
C4-H14,1.097
C8-H15,1.085
C8-H16,1.091
C9-H17,1.092
C10-H18,1.099
C10-H19,1.092
O11-H20,0.970

angle,value (degrees)
N1-C2-O3,123.5
N1-C2-C4,116.5
O3-C2-C4,120.0
C2-C4-C5,116.7
C2-C4-C9,115.3
C5-C4-C9,103.3
C4-C5-O6,128.1
C4-C5-O7,109.5
O6-C5-O7,122.3
C5-O7-C8,110.4
O7-C8-C9,106.3
C8-C9-C10,111.7
C8-C9-C4,100.9
C10-C9-C4,116.3